# Calculated electron affinities of radicals (gas phase, 298.15 K, ±2 kJ/mol)

radical,anion,electron affinity (kJ/mol)
CC(C)C1CCC(=O)[C](Br)C1,CC(C)C1CCC(=O)[C-](Br)C1,193
CC(C)C1C[CH]C(=O)C(Br)C1,CC(C)C1C[CH-]C(=O)C(Br)C1,197